Computed isomers of C9H14O (gas phase, 298.15 K, from a machine-learned potential, ±0.8 kJ/mol)

isomer: relative enthalpy (kJ/mol)
- C#CCO/C=C/C(C)(C)C: 0.0
- C#CCO/C=C\C(C)(C)C: 7.4